# Computed conformers (gas phase, atoms numbered as in the SMILES, hydrogens last, machine-learned potential, ±0.4 kJ/mol)

## CO[C@](CF)(C(=O)CC(=O)OCCN)c1nccc(NC(C)=O)n1

conformer,shape,energy above the lowest (kJ/mol)
1,C1-O2-C3-C4 53°; O2-C3-C4-F5 -82°; O2-C3-C6-O7 -3°; C3-C6-C8-C9 144°; C6-C8-C9-O10 -86°; hydrogen bond N14-H···O7 2.26 Å; hydrogen bond N20-H···O10 2.14 Å,0.0
2,C1-O2-C3-C4 -64°; O2-C3-C4-F5 72°; O2-C3-C6-O7 176°; C3-C6-C8-C9 68°; C6-C8-C9-O10 26°,7.9
3,C1-O2-C3-C4 -46°; O2-C3-C4-F5 76°; O2-C3-C6-O7 125°; C3-C6-C8-C9 -145°; C6-C8-C9-O10 84°; hydrogen bond N20-H···O10 2.15 Å,11.7
4,C1-O2-C3-C4 -168°; O2-C3-C4-F5 172°; O2-C3-C6-O7 -4°; C3-C6-C8-C9 -97°; C6-C8-C9-O10 8°,13.3
5,C1-O2-C3-C4 -81°; O2-C3-C4-F5 178°; O2-C3-C6-O7 -3°; C3-C6-C8-C9 -98°; C6-C8-C9-O10 8°,26.2

## CO[C@H](CF)c1cnnnc1C(=O)OC(C)(C)C

conformer,shape,energy above the lowest (kJ/mol)
1,C1-O2-C3-C4 -161°; O2-C3-C4-F5 -178°; O2-C3-C6-C7 21°; N10-C11-C12-O13 -136°; C11-C12-O14-C15 180°,0.0
2,C1-O2-C3-C4 -166°; O2-C3-C4-F5 176°; O2-C3-C6-C7 -144°; N10-C11-C12-O13 -107°; C11-C12-O14-C15 -176°,2.7
3,C1-O2-C3-C4 -89°; O2-C3-C4-F5 67°; O2-C3-C6-C7 28°; N10-C11-C12-O13 151°; C11-C12-O14-C15 179°,3.2
4,C1-O2-C3-C4 -87°; O2-C3-C4-F5 67°; O2-C3-C6-C7 28°; N10-C11-C12-O13 153°; C11-C12-O14-C15 178°,3.3
5,C1-O2-C3-C4 -164°; O2-C3-C4-F5 71°; O2-C3-C6-C7 -141°; N10-C11-C12-O13 -107°; C11-C12-O14-C15 -178°,4.0

## CO[C@H](CN)[C@H](OC(=O)c1nnnn1C(N)=O)[C@@H](C)N

conformer,shape,energy above the lowest (kJ/mol)
1,C1-O2-C3-C4 59°; O2-C3-C4-N5 167°; C3-C4-N5-H27 81°; O2-C3-C6-O7 82°; C3-C6-O7-C8 127°,0.0
2,C1-O2-C3-C4 -150°; O2-C3-C4-N5 -177°; C3-C4-N5-H27 -179°; O2-C3-C6-O7 -157°; C3-C6-O7-C8 83°,1.3
3,C1-O2-C3-C4 -93°; O2-C3-C4-N5 162°; C3-C4-N5-H27 69°; O2-C3-C6-O7 -62°; C3-C6-O7-C8 112°; hydrogen bond N5-H···N20 2.19 Å,5.4
4,C1-O2-C3-C4 -88°; O2-C3-C4-N5 174°; C3-C4-N5-H27 -58°; O2-C3-C6-O7 61°; C3-C6-O7-C8 103°; hydrogen bond N16-H···O9 1.84 Å,6.4
5,C1-O2-C3-C4 -86°; O2-C3-C4-N5 169°; C3-C4-N5-H27 -63°; O2-C3-C6-O7 -170°; C3-C6-O7-C8 154°,11.4

## CO[C@H](CN)[C@H]1c2nnoc2CC[C@H](C)[C@@H]1Br

conformer,shape,energy above the lowest (kJ/mol)
1,C1-O2-C3-C4 -86°; O2-C3-C4-N5 -49°; C3-C4-N5-H24 58°; O2-C3-C6-C7 -60°,0.0
2,C1-O2-C3-C4 -123°; O2-C3-C4-N5 64°; C3-C4-N5-H24 175°; O2-C3-C6-C7 -54°,0.6
3,C1-O2-C3-C4 -96°; O2-C3-C4-N5 -176°; C3-C4-N5-H24 176°; O2-C3-C6-C7 -55°,2.1
4,C1-O2-C3-C4 60°; O2-C3-C4-N5 58°; C3-C4-N5-H24 -177°; O2-C3-C6-C7 -169°,2.9
5,C1-O2-C3-C4 -120°; O2-C3-C4-N5 58°; C3-C4-N5-H24 -54°; O2-C3-C6-C7 177°,6.9

## CO[C@H](CN)[C@@H]1c2nnoc2CC[C@H](C)[C@H]1Br

conformer,shape,energy above the lowest (kJ/mol)
1,C1-O2-C3-C4 -76°; O2-C3-C4-N5 -178°; C3-C4-N5-H24 -155°; O2-C3-C6-C7 69°,0.0
2,C1-O2-C3-C4 -82°; O2-C3-C4-N5 -177°; C3-C4-N5-H24 -49°; O2-C3-C6-C7 66°,6.1
3,C1-O2-C3-C4 -110°; O2-C3-C4-N5 60°; C3-C4-N5-H24 -73°; O2-C3-C6-C7 62°,7.9
4,C1-O2-C3-C4 -65°; O2-C3-C4-N5 -44°; C3-C4-N5-H24 35°; O2-C3-C6-C7 67°,9.3
5,C1-O2-C3-C4 -69°; O2-C3-C4-N5 -46°; C3-C4-N5-H24 41°; O2-C3-C6-C7 57°; hydrogen bond N5-H···N8 2.29 Å,10.2

## CO[C@H](CN1CCCO[C@@](S)(SC)C1)C[C@@]1(N)CCNC1

conformer,shape,energy above the lowest (kJ/mol)
1,C1-O2-C3-C4 -103°; O2-C3-C4-N5 60°; C3-C4-N5-C6 75°; O9-C10-S11-H34 -101°; O9-C10-S12-C13 44°,0.0
2,C1-O2-C3-C4 -78°; O2-C3-C4-N5 -75°; C3-C4-N5-C6 63°; O9-C10-S11-H34 -94°; O9-C10-S12-C13 46°,5.0
3,C1-O2-C3-C4 -156°; O2-C3-C4-N5 86°; C3-C4-N5-C6 -60°; O9-C10-S11-H34 170°; O9-C10-S12-C13 -56°,8.6
4,C1-O2-C3-C4 -82°; O2-C3-C4-N5 179°; C3-C4-N5-C6 -62°; O9-C10-S11-H34 62°; O9-C10-S12-C13 178°; hydrogen bond N17-H···O2 2.15 Å,13.2
5,C1-O2-C3-C4 -127°; O2-C3-C4-N5 64°; C3-C4-N5-C6 -74°; O9-C10-S11-H34 -96°; O9-C10-S12-C13 174°,18.6